**Acidities, calculated (gas phase, 298.15 K, ±0.02 eV)**

**C#Cc1ccc(C=O)o1**

ion formed          atom  deprotonation enthalpy (eV)
[C-]#Cc1ccc(C=O)o1  C     15.493

**C#Cc1ccc(Cl)o1**

ion formed         atom  deprotonation enthalpy (eV)
[C-]#Cc1ccc(Cl)o1  C     15.794

**C#Cc1ccc(OC)o1**

ion formed         atom  deprotonation enthalpy (eV)
[C-]#Cc1ccc(OC)o1  C     16.051